Relaxed molecules, calculated positions (bohr). Atoms in the order of the SMILES, hydrogens last

## CSC[C@H](N)c1ccc([N+](=O)[O-])cc1

C1: at (-4.084, -1.688, 2.508)
S2: at (-1.727, -2.140, 4.927)
C3: at (0.019, 0.783, 4.719)
C4: at (2.293, 0.731, 2.930)
N5: at (3.554, 3.182, 3.125)
C6: at (1.477, 0.284, 0.237)
C7: at (1.713, -2.105, -0.842)
C8: at (0.832, -2.579, -3.270)
C9: at (-0.281, -0.612, -4.593)
N10: at (-1.235, -1.089, -7.153)
O11: at (-2.275, 0.656, -8.251)
O12: at (-0.934, -3.205, -8.032)
C13: at (-0.522, 1.795, -3.584)
C14: at (0.372, 2.231, -1.158)
H15: at (-3.266, -1.684, 0.625)
H16: at (-5.114, 0.059, 2.836)
H17: at (-5.386, -3.270, 2.677)
H18: at (0.690, 1.176, 6.630)
H19: at (-1.258, 2.309, 4.184)
H20: at (3.495, -0.857, 3.498)
H21: at (5.091, 3.233, 1.988)
H22: at (4.167, 3.466, 4.914)
H23: at (2.565, -3.617, 0.237)
H24: at (0.988, -4.418, -4.132)
H25: at (-1.392, 3.269, -4.692)
H26: at (0.221, 4.090, -0.327)

Double bond: N10=O11
Aromatic bonds: C6:C7, C6:C14, C7:C8, C8:C9, C9:C13, C13:C14

## CC(=O)O/C=C/C=N\c1ccc(Cl)cc1

C1: at (2.612, -8.960, -1.470)
C2: at (3.955, -6.686, -0.473)
O3: at (6.085, -6.591, 0.285)
O4: at (2.376, -4.628, -0.537)
C5: at (3.335, -2.390, 0.331)
C6: at (1.892, -0.320, 0.335)
C7: at (2.955, 2.054, 1.229)
N8: at (1.850, 4.198, 1.395)
C9: at (-0.740, 4.389, 0.802)
C10: at (-2.579, 3.229, 2.292)
C11: at (-5.129, 3.546, 1.750)
C12: at (-5.832, 5.021, -0.301)
Cl13: at (-9.010, 5.415, -0.991)
C14: at (-4.027, 6.204, -1.793)
C15: at (-1.486, 5.907, -1.220)
H16: at (3.858, -10.582, -1.374)
H17: at (0.914, -9.293, -0.363)
H18: at (2.034, -8.617, -3.413)
H19: at (5.269, -2.460, 0.982)
H20: at (-0.031, -0.394, -0.347)
H21: at (4.935, 2.006, 1.780)
H22: at (-2.006, 2.095, 3.894)
H23: at (-6.559, 2.659, 2.905)
H24: at (-4.611, 7.359, -3.370)
H25: at (-0.057, 6.847, -2.338)

Double bonds: C2=O3, C5=C6, C7=N8
Aromatic bonds: C9:C10, C9:C15, C10:C11, C11:C12, C12:C14, C14:C15

## O/N=C(\CB(O)O)Oc1ccccc1

O1: at (-0.123, 4.172, 3.380)
N2: at (0.561, 1.993, 1.949)
C3: at (-1.393, 0.626, 1.591)
C4: at (-4.023, 1.098, 2.468)
B5: at (-5.429, 3.202, 0.814)
O6: at (-4.382, 5.501, 0.440)
O7: at (-7.735, 2.799, -0.251)
O8: at (-1.166, -1.516, 0.210)
C9: at (1.208, -2.048, -0.811)
C10: at (2.836, -3.605, 0.517)
C11: at (5.142, -4.249, -0.564)
C12: at (5.786, -3.334, -2.942)
C13: at (4.121, -1.776, -4.247)
C14: at (1.811, -1.121, -3.182)
H15: at (1.490, 4.958, 3.638)
H16: at (-3.934, 1.797, 4.408)
H17: at (-5.022, -0.700, 2.469)
H18: at (-2.790, 5.649, 1.312)
H19: at (-8.365, 1.129, 0.023)
H20: at (2.293, -4.290, 2.362)
H21: at (6.429, -5.467, 0.450)
H22: at (7.579, -3.841, -3.779)
H23: at (4.617, -1.067, -6.097)
H24: at (0.489, 0.090, -4.159)

Double bond: N2=C3
Aromatic bonds: C9:C10, C9:C14, C10:C11, C11:C12, C12:C13, C13:C14

## COC/C=C/[C@H](O)[SiH3]

C1: at (-2.636, 2.117, -5.759)
O2: at (-1.822, 0.953, -3.508)
C3: at (-1.209, 2.753, -1.654)
C4: at (-0.379, 1.489, 0.726)
C5: at (-0.240, -1.006, 1.030)
C6: at (0.615, -2.273, 3.407)
O7: at (0.730, -0.623, 5.531)
Si8: at (3.919, -3.591, 3.015)
H9: at (-1.153, 3.309, -6.563)
H10: at (-4.315, 3.279, -5.431)
H11: at (-3.100, 0.622, -7.087)
H12: at (0.302, 4.000, -2.345)
H13: at (-2.852, 3.965, -1.273)
H14: at (0.161, 2.738, 2.256)
H15: at (-0.744, -2.234, -0.530)
H16: at (-0.657, -3.864, 3.796)
H17: at (-0.895, 0.174, 5.698)
H18: at (4.665, -4.996, 5.304)
H19: at (3.928, -5.326, 0.829)
H20: at (5.684, -1.485, 2.556)

Double bond: C4=C5

## C[C@H](N=O)C1CCC1

C1: at (-1.303, 4.039, -1.031)
C2: at (0.595, 2.277, 0.203)
N3: at (3.160, 3.069, -0.622)
O4: at (4.611, 3.425, 1.105)
C5: at (0.273, -0.436, -0.657)
C6: at (1.832, -2.524, 0.661)
C7: at (-0.523, -4.241, 0.513)
C8: at (-2.151, -1.842, 0.174)
H9: at (-1.066, 4.021, -3.077)
H10: at (-1.073, 5.969, -0.363)
H11: at (-3.215, 3.421, -0.589)
H12: at (0.526, 2.388, 2.264)
H13: at (0.502, -0.545, -2.704)
H14: at (2.252, -1.991, 2.607)
H15: at (3.561, -3.157, -0.248)
H16: at (-0.931, -5.455, 2.120)
H17: at (-0.509, -5.377, -1.200)
H18: at (-2.817, -1.130, 1.990)
H19: at (-3.724, -1.910, -1.144)

Double bond: N3=O4

## O=CCC(=O)OC(=O)Cc1ccc([N+](=O)[O-])cc1

O1: at (-1.335, 3.671, 3.981)
C2: at (-1.528, 2.629, 5.998)
C3: at (-3.442, 0.619, 6.646)
C4: at (-5.667, 0.357, 4.882)
O5: at (-7.804, 0.351, 5.593)
O6: at (-5.226, 0.271, 2.317)
C7: at (-2.945, -0.497, 1.343)
O8: at (-1.540, -1.900, 2.418)
C9: at (-2.604, 0.617, -1.251)
C10: at (-0.081, -0.008, -2.381)
C11: at (2.097, 1.121, -1.416)
C12: at (4.450, 0.555, -2.417)
C13: at (4.585, -1.157, -4.397)
N14: at (7.070, -1.763, -5.477)
O15: at (7.137, -3.257, -7.236)
O16: at (8.918, -0.735, -4.550)
C17: at (2.461, -2.309, -5.399)
C18: at (0.121, -1.719, -4.369)
H19: at (-0.235, 3.098, 7.562)
H20: at (-4.210, 1.003, 8.516)
H21: at (-2.415, -1.168, 6.741)
H22: at (-2.851, 2.653, -1.044)
H23: at (-4.155, -0.056, -2.427)
H24: at (1.945, 2.449, 0.132)
H25: at (6.157, 1.408, -1.702)
H26: at (2.658, -3.626, -6.941)
H27: at (-1.562, -2.599, -5.125)

Double bonds: O1=C2, C4=O5, C7=O8, N14=O15
Aromatic bonds: C10:C11, C10:C18, C11:C12, C12:C13, C13:C17, C17:C18

## Cc1ccc(CC(=C=O)S(C)(=O)=O)cc1

C1: at (5.228, -4.691, 2.614)
C2: at (3.759, -2.441, 1.700)
C3: at (2.267, -1.040, 3.370)
C4: at (0.932, 1.061, 2.548)
C5: at (1.049, 1.826, 0.026)
C6: at (-0.497, 4.037, -0.892)
C7: at (-3.295, 3.442, -0.994)
C8: at (-5.025, 4.663, 0.328)
O9: at (-6.508, 5.747, 1.507)
S10: at (-4.501, 1.211, -3.099)
C11: at (-4.047, -1.740, -1.609)
O12: at (-2.923, 1.267, -5.297)
O13: at (-7.171, 1.632, -3.278)
C14: at (2.532, 0.441, -1.644)
C15: at (3.869, -1.669, -0.811)
H16: at (5.840, -5.864, 1.041)
H17: at (6.908, -4.096, 3.650)
H18: at (4.095, -5.850, 3.884)
H19: at (2.152, -1.606, 5.333)
H20: at (-0.229, 2.108, 3.870)
H21: at (0.108, 4.578, -2.782)
H22: at (-0.219, 5.663, 0.343)
H23: at (-5.141, -1.776, 0.126)
H24: at (-2.044, -2.012, -1.244)
H25: at (-4.742, -3.148, -2.938)
H26: at (2.604, 0.986, -3.613)
H27: at (5.002, -2.730, -2.141)

Double bonds: C7=C8, C8=O9, S10=O12, S10=O13
Aromatic bonds: C2:C3, C2:C15, C3:C4, C4:C5, C5:C14, C14:C15

## C=C/C=C\C=N/O

C1: at (-4.238, -2.587, -2.513)
C2: at (-2.390, -1.775, -0.986)
C3: at (-0.782, 0.349, -1.629)
C4: at (1.117, 1.307, -0.224)
C5: at (1.875, 0.321, 2.216)
N6: at (3.652, 1.173, 3.636)
O7: at (4.858, 3.261, 2.548)
H8: at (-4.598, -1.672, -4.307)
H9: at (-5.423, -4.168, -2.004)
H10: at (-2.085, -2.733, 0.796)
H11: at (-1.179, 1.241, -3.430)
H12: at (2.166, 2.907, -0.928)
H13: at (0.922, -1.292, 3.028)
H14: at (6.109, 3.665, 3.796)

Double bonds: C1=C2, C3=C4, C5=N6